Deprotonation enthalpies (calculated, gas phase, 298.15 K, machine-learned potential, ±0.6 kcal/mol)

**CSc1cccc(C(=O)CS)c1**

| ion formed | atom | deprotonation enthalpy (kcal/mol) |
| --- | --- | --- |
| CSc1cccc(C(=O)C[S-])c1 | S | 339.0 |
| CSc1cccc(C(=O)[CH-]S)c1 | C | 346.7 |

**CC(=O)NCC(=O)c1cccc(O)c1**

| ion formed | atom | deprotonation enthalpy (kcal/mol) |
| --- | --- | --- |
| CC(=O)NCC(=O)c1cccc([O-])c1 | O | 338.1 |
| CC(=O)N[CH-]C(=O)c1cccc(O)c1 | C | 345.4 |
| CC(=O)[N-]CC(=O)c1cccc(O)c1 | N | 350.4 |
| [CH2-]C(=O)NCC(=O)c1cccc(O)c1 | C | 362.3 |

**CC(=O)Nc1nccs1**

| ion formed | atom | deprotonation enthalpy (kcal/mol) |
| --- | --- | --- |
| CC(=O)[N-]c1nccs1 | N | 339.9 |
| [CH2-]C(=O)Nc1nccs1 | C | 360.2 |

**CSc1ccc(-c2ccccc2)[nH]1**

| ion formed | atom | deprotonation enthalpy (kcal/mol) |
| --- | --- | --- |
| CSc1ccc(-c2ccccc2)[n-]1 | N | 343.0 |

**N#CCC(=O)CC(=O)c1ccco1**

| ion formed | atom | deprotonation enthalpy (kcal/mol) |
| --- | --- | --- |
| N#CCC(=O)[CH-]C(=O)c1ccco1 | C | 325.3 |
| N#C[CH-]C(=O)CC(=O)c1ccco1 | C | 334.6 |

**C#CCC(=N)OCC(C)C**

| ion formed | atom | deprotonation enthalpy (kcal/mol) |
| --- | --- | --- |
| [C-]#CCC(=N)OCC(C)C | C | 371.6 |